Conformers (computed, isolated molecules, atoms numbered as in the SMILES, hydrogens last, ±0.4 kJ/mol)

**O=[N+]([O-])[C@@H]1[C@@H]2CCOC[C@H]2SC[C@H]1Cl**

conformer: shape | energy above the lowest (kJ/mol)
1: O1-N2-C4-C5 -105°; N2 on C4 axial; C6 on C5 equatorial; C9 on C10 equatorial; Cl14 on C13 axial; C4 on C5 equatorial; S11 on C10 equatorial | 0.0
2: O1-N2-C4-C5 -102° | 6.5
3: O1-N2-C4-C5 -124° | 25.1

**O=[N+]([O-])[C@@H]1[C@H](/C=N/O)[C@@H](S)SC[C@@H]1/N=C\c1nnno1**

1: O1-N2-C4-C5 -142°; C4-C5-C6-N7 4°; C6-N7-O8-H24 178°; C5-C9-S10-H26 67°; C12-C13-N14-C15 151°; N2 on C4 axial; C6 on C5 equatorial; S10 on C9 equatorial; N14 on C13 equatorial | 0.0
2: O1-N2-C4-C5 63°; C4-C5-C6-N7 99°; C6-N7-O8-H24 -179°; C5-C9-S10-H26 57°; C12-C13-N14-C15 89°; N2 on C4 axial; C6 on C5 equatorial; S10 on C9 equatorial; N14 on C13 equatorial | 2.3
3: O1-N2-C4-C5 53°; C4-C5-C6-N7 102°; C6-N7-O8-H24 -179°; C5-C9-S10-H26 -177°; C12-C13-N14-C15 149°; N2 on C4 axial; C6 on C5 equatorial; S10 on C9 equatorial; N14 on C13 equatorial | 3.4
4: O1-N2-C4-C5 146°; C4-C5-C6-N7 -147°; C6-N7-O8-H24 -179°; C5-C9-S10-H26 170°; C12-C13-N14-C15 88°; N2 on C4 equatorial; C6 on C5 axial; S10 on C9 axial; N14 on C13 axial | 5.1
5: O1-N2-C4-C5 -129°; C4-C5-C6-N7 94°; C6-N7-O8-H24 -179°; C5-C9-S10-H26 58°; C12-C13-N14-C15 148°; N2 on C4 axial; C6 on C5 equatorial; S10 on C9 equatorial; N14 on C13 equatorial | 6.8

**O=[N+]([O-])[C@@H]1[C@H](/C=N/O)[C@H](S)SC[C@H]1/N=C/c1nnno1**

1: O1-N2-C4-C5 95°; C4-C5-C6-N7 112°; C6-N7-O8-H24 178°; C5-C9-S10-H26 -57°; C12-C13-N14-C15 -123°; N2 on C4 equatorial; C6 on C5 axial; S10 on C9 equatorial; N14 on C13 equatorial | 0.0
2: O1-N2-C4-C5 97°; C4-C5-C6-N7 111°; C6-N7-O8-H24 178°; C5-C9-S10-H26 -55°; C12-C13-N14-C15 -124°; N2 on C4 equatorial; C6 on C5 axial; S10 on C9 equatorial; N14 on C13 equatorial | 7.6
3: O1-N2-C4-C5 129°; C4-C5-C6-N7 108°; C6-N7-O8-H24 180°; C5-C9-S10-H26 48°; C12-C13-N14-C15 -100°; N2 on C4 axial; C6 on C5 equatorial; S10 on C9 axial; N14 on C13 axial | 24.1
4: O1-N2-C4-C5 112°; C4-C5-C6-N7 107°; C6-N7-O8-H24 180°; C5-C9-S10-H26 -73°; C12-C13-N14-C15 -102°; N2 on C4 axial; C6 on C5 equatorial; S10 on C9 axial; N14 on C13 axial | 24.8

**O=[N+]([O-])[C@@H]1[C@H](/C=N\O)[C@@H](S)SC[C@H]1/N=C/c1nnno1**

1: O1-N2-C4-C5 98°; C4-C5-C6-N7 159°; C6-N7-O8-H24 -177°; C5-C9-S10-H26 -52°; C12-C13-N14-C15 -121°; N2 on C4 equatorial; C6 on C5 axial; S10 on C9 axial; N14 on C13 equatorial | 0.0
2: O1-N2-C4-C5 -81°; C4-C5-C6-N7 160°; C6-N7-O8-H24 -177°; C5-C9-S10-H26 174°; C12-C13-N14-C15 -122°; N2 on C4 equatorial; C6 on C5 axial; S10 on C9 axial; N14 on C13 equatorial | 0.7
3: O1-N2-C4-C5 92°; C4-C5-C6-N7 94°; C6-N7-O8-H24 -178°; C5-C9-S10-H26 176°; C12-C13-N14-C15 -123°; N2 on C4 equatorial; C6 on C5 axial; S10 on C9 axial; N14 on C13 equatorial | 2.7
4: O1-N2-C4-C5 98°; C4-C5-C6-N7 161°; C6-N7-O8-H24 -177°; C5-C9-S10-H26 76°; C12-C13-N14-C15 -121°; N2 on C4 equatorial; C6 on C5 axial; S10 on C9 axial; N14 on C13 equatorial | 6.1

**O=[N+]([O-])[C@@H]1[C@@H](O)C[C@@H]2CCC[C@@]21F**

1: O1-N2-C4-C5 168°; C4-C5-O6-H16 -69°; hydrogen bond O6-H···O3 2.30 Å | 0.0
2: O1-N2-C4-C5 -140°; C4-C5-O6-H16 54° | 14.0

**O=[N+]([O-])[C@@H]1[C@@H](O)C[C@H]2CCC[C@@]21F**

1: O1-N2-C4-C5 32°; C4-C5-O6-H16 69° | 0.0
2: O1-N2-C4-C5 46°; C4-C5-O6-H16 -81° | 3.1